**Geometry, computed (isolated molecules, Å, at the energy minimum)**

46
C17H23N3O3
H 0.410 -0.905 -4.457
H 0.042 1.916 2.091
C -1.533 0.002 -4.595
H -2.582 -3.281 4.915
H -2.566 2.745 -3.216
O -1.647 -1.958 3.613
C 0.445 -2.752 3.701
H 2.152 1.118 0.991
N -0.177 -0.736 2.336
H 1.061 2.718 -0.353
H -0.971 -0.439 1.781
H 2.025 -1.763 -1.433
H -1.171 1.221 -0.440
H 2.031 -2.575 1.117
C -0.391 -3.540 4.567
C -0.575 1.972 -2.998
C 1.188 0.646 0.787
C 1.258 0.145 -0.650
H -0.094 -4.380 5.169
N -1.175 1.287 0.571
C -1.879 1.950 -3.475
O 1.815 1.173 -1.463
C -0.379 -1.809 3.161
H 3.109 -0.885 -0.342
C 1.713 0.913 -2.852
C -1.637 -3.029 4.475
H 1.864 -0.599 2.426
H -2.325 2.180 2.064
H 1.495 -2.874 3.511
H -0.246 2.782 -2.361
O 0.550 2.948 0.432
H -3.181 1.869 0.556
C -0.212 -0.071 -4.161
H 2.176 -0.046 -3.099
C 1.411 -1.801 0.671
H 0.469 -2.268 0.377
H 0.257 -0.107 -1.018
H 2.287 1.701 -3.338
C 1.094 -0.639 1.653
N -2.367 0.987 -4.265
H -2.052 3.235 0.668
C 0.288 0.935 -3.344
C 0.131 1.721 1.022
C 2.066 -1.139 -0.541
C -2.237 2.205 0.979
H -1.940 -0.772 -5.233

Structure: CN[C@H](O)[C@H]1[C@@H](Nc2ccco2)CC[C@@H]1OCc1ccncc1

9
C2H3NO2S
H -0.284 -1.742 0.780
N -0.630 0.767 -2.129
S 1.006 0.121 0.050
C -0.324 0.273 -1.102
O -1.063 1.217 -3.146
O 1.277 1.430 0.649
H -0.778 -0.214 1.586
H 0.738 -1.032 2.066
C 0.057 -0.820 1.246

Structure: C[S@](=O)C#[N+][O-]

37
C12H19N5S
C 0.723 0.241 2.598
C 0.897 0.496 -1.256
N -0.620 4.034 0.671
H -1.638 -0.128 0.722
H -3.332 1.432 1.221
C 0.394 -2.209 1.456
C 0.483 -2.367 -2.374
N -0.343 2.759 0.419
H 2.050 -2.015 -0.908
H 1.950 0.213 -1.341
N 0.644 -1.160 -3.160
H -0.073 -3.192 1.507
H 0.876 1.581 -1.180
N -0.993 0.522 0.301
S -0.296 -1.255 2.821
C -2.752 3.499 1.300
H -0.585 -2.604 -2.340
N -1.791 4.427 1.102
C 0.157 0.054 -2.523
H 1.038 -3.407 -0.603
H 0.071 1.089 2.802
C 1.319 0.353 1.198
H 1.644 1.381 1.044
C 1.014 -2.364 -0.936
H -0.906 -0.079 -2.304
H 0.964 -3.177 -2.924
H -0.889 -1.782 -0.197
H 0.222 0.853 -3.261
H -3.693 3.886 1.664
C 0.351 -0.044 0.070
H 1.516 0.243 3.344
H 1.461 -2.353 1.630
C -2.558 2.170 1.062
C -1.282 1.816 0.594
H 1.619 -1.040 -3.402
H 2.204 -0.281 1.111
C 0.156 -1.593 0.071

Structure: c1cc(N[C@]23CCNCC[C@H]2CSCC3)nnn1

37
C12H19N5S
C -1.811 -0.757 -0.264
H 0.854 1.211 2.253
H 1.076 3.118 -1.934
H 1.266 -3.432 1.146
H -0.826 0.678 2.169
N -0.543 -0.312 -0.442
C 0.450 -0.089 0.620
H -0.134 -0.608 -1.315
H -0.155 -2.972 0.214
H 2.695 1.536 -1.513
C 2.715 -0.894 -0.322
C 0.726 2.353 -1.241
C -3.851 -1.577 -1.075
C 1.688 1.164 -1.313
H -0.271 2.045 -1.576
H 2.308 0.924 0.696
N -3.604 -1.128 1.153
C -2.570 -1.202 -1.359
N -2.345 -0.744 0.967
H 0.473 3.927 0.006
H -0.620 3.050 1.725
H 3.272 -1.185 0.567
N 0.660 2.939 0.095
C 0.655 -1.379 1.432
S 1.822 -2.340 -0.929
N -4.368 -1.535 0.172
H -4.528 -1.932 -1.839
H 1.424 0.537 -2.172
H -2.162 -1.238 -2.360
H -0.203 -1.526 2.087
C 1.799 0.309 -0.048
H 1.529 -1.240 2.071
H 3.445 -0.644 -1.091
C -0.387 2.345 0.926
H -1.310 2.191 0.351
C 0.817 -2.627 0.567
C 0.016 1.032 1.576

Structure: c1cc(N[C@]23CCNCC[C@@H]2CSCC3)nnn1

37
C11H22N2S2
H -1.849 1.009 -3.794
H -1.572 -1.632 1.200
H -1.117 1.560 -0.409
H -1.909 0.925 1.657
C -0.503 0.788 -2.260
C -0.677 -1.504 1.801
C 1.568 -0.956 -1.772
C -0.799 0.578 -0.770
H 1.683 0.835 2.594
H 0.152 1.631 -2.454
C -0.927 0.955 2.128
S 1.505 1.628 -0.006
H -3.703 0.470 -2.023
C -2.038 -0.336 -0.840
C 3.166 1.023 0.369
H -1.738 -1.381 -0.862
H -0.973 -1.592 2.847
H 0.561 -1.856 -0.266
H 0.006 -2.331 1.600
H -1.071 0.819 3.200
H -2.705 -0.190 0.006
H 3.462 1.273 1.383
H 2.282 -0.144 -1.877
H 3.190 -0.056 0.238
C 1.245 -0.157 2.509
C 0.006 -0.141 1.608
S 0.249 -0.719 -3.009
C 0.403 0.132 0.111
H -2.835 -0.865 -2.791
H 0.950 -0.478 3.508
H 2.058 -1.892 -2.032
H 1.998 -0.850 2.137
N 1.121 -1.025 -0.403
H -0.493 1.941 1.969
C -2.720 0.028 -2.173
N -1.823 1.021 -2.784
H 3.847 1.491 -0.339

Structure: CS[C@]1(C(C)(C)C)NCS[C@H]2NCC[C@H]21